## Heats of reaction (calculated, gas phase, 298.15 K, ±0.04 eV)

reaction: ΔH (eV); Gibbs energy of reaction (eV); log10 K
CNS(=O)(=O)c1cccc(CN)c1 + O[N+](=O)[O-] (nitric acid) → CNS(=O)(=O)c1ccc([N+](=O)[O-])c(CN)c1 + O (water): -1.131; -1.055; 17.8
CNS(=O)(=O)c1cccc(CN)c1 + C (methane) → CN (methylamine) + CNS(=O)(=O)c1cccc(C)c1: 0.180; 0.070; -1.2
CNS(=O)(=O)c1cccc(CO)c1 + ClCl (chlorine) → CNS(=O)(=O)c1cccc(C(O)Cl)c1 + Cl (hydrogen chloride): -1.430; -1.384; 23.4
CNS(=O)(=O)c1cccc(CO)c1 + ClCl (chlorine) → O=S(=O)(NCCl)c1cccc(CO)c1 + Cl (hydrogen chloride): -1.283; -1.249; 21.1
CNS(=O)(=O)c1cccc(Cl)c1 + O[N+](=O)[O-] (nitric acid) → CNS(=O)(=O)c1cccc(Cl)c1[N+](=O)[O-] + O (water): -0.905; -0.828; 14.0
CNS(=O)(=O)c1cccc(Cl)c1 + O[N+](=O)[O-] (nitric acid) → CNS(=O)(=O)c1cc(Cl)cc([N+](=O)[O-])c1 + O (water): -1.145; -1.094; 18.5
CNS(=O)(=O)c1cccc(N)c1 + ClCl (chlorine) → CNS(=O)(=O)c1cccc(N)c1Cl + Cl (hydrogen chloride): -1.192; -1.156; 19.5
CNS(=O)(=O)c1cccc(N)c1 + O[N+](=O)[O-] (nitric acid) → CNS(=O)(=O)c1cc(N)cc([N+](=O)[O-])c1 + O (water): -1.258; -1.193; 20.2
CNS(=O)(=O)c1cccc(O)c1 + O[N+](=O)[O-] (nitric acid) → CNS(=O)(=O)c1ccc([N+](=O)[O-])c(O)c1 + O (water): -1.355; -1.269; 21.5
CNS(=O)(=O)c1cccc(O)c1 + O[N+](=O)[O-] (nitric acid) → CNS(=O)(=O)c1cc(O)ccc1[N+](=O)[O-] + O (water): -1.096; -1.019; 17.2
CNS(=O)(=O)c1cccc(S(C)(=O)=O)c1 + ClCl (chlorine) → CNS(=O)(=O)c1cccc(S(=O)(=O)CCl)c1 + Cl (hydrogen chloride): -0.989; -0.957; 16.2
CNS(=O)(=O)c1cccc(S(C)(=O)=O)c1 + O[N+](=O)[O-] (nitric acid) → CNS(=O)(=O)c1cccc(S(C)(=O)=O)c1[N+](=O)[O-] + O (water): -0.871; -0.773; 13.1